A relaxed molecule, calculated positions (nm). Atoms in no particular order

atom x y z
H1 0.2449 0.2383 0.1665
C2 0.0436 -0.0703 0.2784
H3 0.1170 0.2471 0.5024
H4 0.2103 0.3248 0.3886
C5 0.1058 -0.0714 0.1537
F6 -0.2328 0.1461 -0.4940
C7 0.0923 -0.1899 0.0635
N8 0.1307 0.2653 0.4043
H9 -0.0734 0.0003 -0.3616
C10 -0.0199 -0.1143 -0.1301
C11 0.1258 0.1522 0.3230
H12 0.0809 -0.2816 0.1206
C13 -0.2752 0.0203 -0.5021
C14 0.1884 0.1516 0.1982
F15 -0.1946 -0.0431 -0.5869
O16 -0.0292 -0.1830 -0.0155
O17 0.0816 -0.0637 -0.1718
H18 0.0038 0.0387 0.4588
H19 0.2261 0.0424 0.0179
O20 -0.2787 -0.0400 -0.3809
F21 -0.3974 0.0194 -0.5507
H22 -0.2362 -0.1571 -0.1523
C23 -0.1585 -0.0472 -0.3150
H24 0.1770 -0.1984 -0.0042
C25 0.0530 0.0396 0.3623
C26 0.1784 0.0412 0.1148
H27 -0.0128 -0.1568 0.3106
C28 -0.1507 -0.1100 -0.1982

Bonds of each atom but hydrogen, with their lengths:
C2: C5 0.1394, C25 0.1386, H27 0.1082
C5: C2 0.1394, C7 0.1495, C26 0.1395
F6: C13 0.1330
C7: C5 0.1495, H12 0.1086, O16 0.1451, H24 0.1088
N8: H3 0.1007, H4 0.1006, C11 0.1394
C10: O16 0.1339, O17 0.1208, C28 0.1475
C11: N8 0.1394, C14 0.1396, C25 0.1397
C13: F6 0.1330, F15 0.1331, O20 0.1354, F21 0.1315
C14: H1 0.1082, C11 0.1396, C26 0.1387
F15: C13 0.1331
O16: C7 0.1451, C10 0.1339
O17: C10 0.1208
O20: C13 0.1354, C23 0.1373
F21: C13 0.1315
C23: H9 0.1080, O20 0.1373, C28 0.1328
C25: C2 0.1386, C11 0.1397, H18 0.1083
C26: C5 0.1395, C14 0.1387, H19 0.1080
C28: C10 0.1475, H22 0.1079, C23 0.1328

Double bonds: C10=O17, C23=C28
Aromatic bonds: C2:C5, C2:C25, C5:C26, C11:C14, C11:C25, C14:C26

C28=C23 E: C10 and O20 on opposite sides

SMILES: Nc1ccc(COC(=O)/C=C/OC(F)(F)F)cc1

Atoms in the order of the SMILES: N8, C11, C25, C2, C5, C7, O16, C10, O17, C28, C23, O20, C13, F15, F21, F6, C26, C14